Tautomers, computed (isolated molecules, 298.15 K, ±0.02 eV):

{"tautomer_a": "COC(=O)CC(=O)CBr", "tautomer_b": "COC(O)=CC(=O)CBr", "delta_h_a_to_b_ev": 0.257, "delta_g_a_to_b_ev": 0.278}
{"tautomer_a": "COC(=O)C=C(O)CBr", "tautomer_b": "COC(O)=CC(=O)CBr", "delta_h_a_to_b_ev": 0.321, "delta_g_a_to_b_ev": 0.306}
{"tautomer_a": "COC(=O)CC(O)=CBr", "tautomer_b": "COC(O)=CC(=O)CBr", "delta_h_a_to_b_ev": -0.102, "delta_g_a_to_b_ev": -0.085}
{"tautomer_a": "COC(O)=CC(O)=CBr", "tautomer_b": "COC(O)=CC(=O)CBr", "delta_h_a_to_b_ev": -0.862, "delta_g_a_to_b_ev": -0.877}
{"tautomer_a": "C=C(O)OC1C(O)=NC1CN", "tautomer_b": "CC(=O)OC1C(=O)NC1CN", "delta_h_a_to_b_ev": -1.816, "delta_g_a_to_b_ev": -1.846}
{"tautomer_a": "C=C(O)OC1=C(O)NC1CN", "tautomer_b": "CC(=O)OC1C(=O)NC1CN", "delta_h_a_to_b_ev": -2.419, "delta_g_a_to_b_ev": -2.478}
{"tautomer_a": "CC(=O)OC1C(O)=NC1CN", "tautomer_b": "CC(=O)OC1C(=O)NC1CN", "delta_h_a_to_b_ev": -0.624, "delta_g_a_to_b_ev": -0.643}
{"tautomer_a": "C=C(O)OC1C(=O)NC1CN", "tautomer_b": "CC(=O)OC1C(=O)NC1CN", "delta_h_a_to_b_ev": -1.055, "delta_g_a_to_b_ev": -1.124}
{"tautomer_a": "N#CN=NC1=CNNO1", "tautomer_b": "N#CNNc1cnno1", "delta_h_a_to_b_ev": -1.753, "delta_g_a_to_b_ev": -1.775}
{"tautomer_a": "N#CNN=c1cn[nH]o1", "tautomer_b": "N#CNNc1cnno1", "delta_h_a_to_b_ev": -0.529, "delta_g_a_to_b_ev": -0.545}
{"tautomer_a": "C=c1ccc(=C(N)O)c(CC)c1", "tautomer_b": "CCc1cc(C)ccc1C(N)=O", "delta_h_a_to_b_ev": -1.823, "delta_g_a_to_b_ev": -1.874}
{"tautomer_a": "CCc1cc(C)ccc1C(=N)O", "tautomer_b": "CCc1cc(C)ccc1C(N)=O", "delta_h_a_to_b_ev": -0.525, "delta_g_a_to_b_ev": -0.535}
{"tautomer_a": "C=C1C=CC(C(=N)O)C(CC)=C1", "tautomer_b": "CCc1cc(C)ccc1C(N)=O", "delta_h_a_to_b_ev": -1.688, "delta_g_a_to_b_ev": -1.722}
{"tautomer_a": "C=C1C=CC(C(N)=O)C(CC)=C1", "tautomer_b": "CCc1cc(C)ccc1C(N)=O", "delta_h_a_to_b_ev": -1.151, "delta_g_a_to_b_ev": -1.168}
{"tautomer_a": "C=C(O)NC1CCC(S(C)(=O)=O)C(N)C1", "tautomer_b": "CC(=O)NC1CCC(S(C)(=O)=O)C(N)C1", "delta_h_a_to_b_ev": -1.159, "delta_g_a_to_b_ev": -1.198}
{"tautomer_a": "CC(O)=NC1CCC(S(C)(=O)=O)C(N)C1", "tautomer_b": "CC(=O)NC1CCC(S(C)(=O)=O)C(N)C1", "delta_h_a_to_b_ev": -0.605, "delta_g_a_to_b_ev": -0.596}
{"tautomer_a": "C=C(O)Nc1ccc(Oc2ccccc2)cc1", "tautomer_b": "CC(=O)Nc1ccc(Oc2ccccc2)cc1", "delta_h_a_to_b_ev": -1.046, "delta_g_a_to_b_ev": -1.074}
{"tautomer_a": "CC(O)=Nc1ccc(Oc2ccccc2)cc1", "tautomer_b": "CC(=O)Nc1ccc(Oc2ccccc2)cc1", "delta_h_a_to_b_ev": -0.423, "delta_g_a_to_b_ev": -0.443}
{"tautomer_a": "C=C(O)NCOC(=O)c1cccc(C=O)c1", "tautomer_b": "CC(=O)NCOC(=O)c1cccc(C=O)c1", "delta_h_a_to_b_ev": -1.109, "delta_g_a_to_b_ev": -1.145}
{"tautomer_a": "CC(O)=NCOC(=O)c1cccc(C=O)c1", "tautomer_b": "CC(=O)NCOC(=O)c1cccc(C=O)c1", "delta_h_a_to_b_ev": -0.681, "delta_g_a_to_b_ev": -0.691}
{"tautomer_a": "C#CCC(O)=CCC", "tautomer_b": "C#CCC(=O)CCC", "delta_h_a_to_b_ev": -0.452, "delta_g_a_to_b_ev": -0.454}
{"tautomer_a": "C#CC=C(O)CCC", "tautomer_b": "C#CCC(=O)CCC", "delta_h_a_to_b_ev": -0.120, "delta_g_a_to_b_ev": -0.136}